## Computed electron affinities of radicals (gas phase, 298.15 K, from a machine-learned potential, ±2 kJ/mol)

radical: anion, electron affinity (kJ/mol)
- [NH]S(=O)(=O)C1CCCC(O)(COC(F)F)N1: [NH-]S(=O)(=O)C1CCCC(O)(COC(F)F)N1, 368
- NS(=O)(=O)[C]1CCCC(O)(COC(F)F)N1: NS(=O)(=O)[C-]1CCCC(O)(COC(F)F)N1, 168
- NS(=O)(=O)C1CCCC([O])(COC(F)F)N1: NS(=O)(=O)C1CCCC([O-])(COC(F)F)N1, 334
- NS(=O)(=O)C1CCCC(O)(COC(F)F)[N]1: NS(=O)(=O)C1CCCC(O)(COC(F)F)[N-]1, 240
- C=CC1C[C](C(N)=O)CCC1N(C)C: C=CC1C[C-](C(N)=O)CCC1N(C)C, 144
- C=CC1CC(C([NH])=O)CCC1N(C)C: C=CC1CC(C([NH-])=O)CCC1N(C)C, 292
- [O]P(=O)(O)OCC(O)Oc1ccccc1: O=P([O-])(O)OCC(O)Oc1ccccc1, 485
- CCC([NH])CC=O: CCC([NH-])CC=O, 124
- CCC(N)[CH]C=O: CCC(N)[CH-]C=O, 189
- C=Cc1ccc(P(C)C)c([N]c2cc(OCC)ccc2N)c1: C=Cc1ccc(P(C)C)c([N-]c2cc(OCC)ccc2N)c1, 202
- C=Cc1ccc(P(C)C)c(Nc2cc(OCC)ccc2[NH])c1: C=Cc1ccc(P(C)C)c(Nc2cc(OCC)ccc2[NH-])c1, 167
- CC(C)(C)COC(=O)[C](N)S(C)(=O)=O: CC(C)(C)COC(=O)[C-](N)S(C)(=O)=O, 202
- [CH2]S(=O)(=O)C(N)C(=O)OCC(C)(C)C: [CH2-]S(=O)(=O)C(N)C(=O)OCC(C)(C)C, 254
- CN(C)C[N]C(=O)C(N)C(F)(F)F: CN(C)C[N-]C(=O)C(N)C(F)(F)F, 320
- CN(C)CNC(=O)[C](N)C(F)(F)F: CN(C)CNC(=O)[C-](N)C(F)(F)F, 171
- CN(C)CNC(=O)C([NH])C(F)(F)F: CN(C)CNC(=O)C([NH-])C(F)(F)F, 216
- [CH2]C(=O)Oc1ccc(Br)[nH]1: [CH2-]C(=O)Oc1ccc(Br)[nH]1, 244
- CC(=O)OC1=CC=C(Br)[N]1: CC(=O)Oc1ccc(Br)[n-]1, 264